Computed bond strengths of CC(O)CO (gas phase, 298.15 K, ±1.7 kJ/mol)

bond	radicals formed	bond dissociation enthalpy (kJ/mol)
C-C	[CH3] + O[CH]CO	363
C-O	C[CH]CO + [OH]	408
C-C	C[CH]O + [CH2]O	356
C-O	[CH2]C(C)O + [OH]	403
C-H	[CH2]C(O)CO + [H]	427
C-H	C[C](O)CO + [H]	391
O-H	CC([O])CO + [H]	444
C-H	CC(O)[CH]O + [H]	403
O-H	CC(O)C[O] + [H]	441